Computed conformers (isolated molecules, atoms numbered as in the SMILES, hydrogens last, from a machine-learned potential, ±0.1 kcal/mol)

C[Si](C)(C)[C@@H]1CN[C@@H](F)C1

{"conformer": "1", "shape": "C1-Si2-C5-C6 -60°", "delta_e_kcal_per_mol": 0.00}
{"conformer": "2", "shape": "C1-Si2-C5-C6 -55°", "delta_e_kcal_per_mol": 1.16}

C=CC(=C=O)CSC

{"conformer": "1", "shape": "C1-C2-C3-C4 178°; C2-C3-C6-S7 74°; C3-C6-S7-C8 66°", "delta_e_kcal_per_mol": 0.00}
{"conformer": "2", "shape": "C1-C2-C3-C4 -176°; C2-C3-C6-S7 -77°; C3-C6-S7-C8 178°", "delta_e_kcal_per_mol": 1.17}
{"conformer": "3", "shape": "C1-C2-C3-C4 -6°; C2-C3-C6-S7 63°; C3-C6-S7-C8 63°", "delta_e_kcal_per_mol": 1.42}
{"conformer": "4", "shape": "C1-C2-C3-C4 -179°; C2-C3-C6-S7 -103°; C3-C6-S7-C8 57°", "delta_e_kcal_per_mol": 1.44}
{"conformer": "5", "shape": "C1-C2-C3-C4 6°; C2-C3-C6-S7 -72°; C3-C6-S7-C8 171°", "delta_e_kcal_per_mol": 3.01}

C=Cn1nc(NC(C)=O)c(OCC)c1CC

{"conformer": "1", "shape": "C1-C2-N3-N4 -3°; N4-C5-N6-C7 10°; C5-N6-C7-C8 2°; C5-C10-O11-C12 90°; C10-O11-C12-C13 -178°", "delta_e_kcal_per_mol": 0.00}
{"conformer": "2", "shape": "C1-C2-N3-N4 -1°; N4-C5-N6-C7 -8°; C5-N6-C7-C8 -2°; C5-C10-O11-C12 -90°; C10-O11-C12-C13 177°", "delta_e_kcal_per_mol": 0.04}
{"conformer": "3", "shape": "C1-C2-N3-N4 2°; N4-C5-N6-C7 137°; C5-N6-C7-C8 -180°; C5-C10-O11-C12 105°; C10-O11-C12-C13 -170°", "delta_e_kcal_per_mol": 0.29}
{"conformer": "4", "shape": "C1-C2-N3-N4 -5°; N4-C5-N6-C7 9°; C5-N6-C7-C8 5°; C5-C10-O11-C12 78°; C10-O11-C12-C13 71°", "delta_e_kcal_per_mol": 0.51}
{"conformer": "5", "shape": "C1-C2-N3-N4 177°; N4-C5-N6-C7 11°; C5-N6-C7-C8 1°; C5-C10-O11-C12 91°; C10-O11-C12-C13 -177°", "delta_e_kcal_per_mol": 1.73}

CC(=O)Oc1ccc(F)cc1SCNN

{"conformer": "1", "shape": "C1-C2-O4-C5 179°; C2-O4-C5-C6 -97°; C10-C11-S12-C13 -103°; C11-S12-C13-N14 -82°; S12-C13-N14-N15 -56°", "delta_e_kcal_per_mol": 0.00}
{"conformer": "2", "shape": "C1-C2-O4-C5 172°; C2-O4-C5-C6 102°; C10-C11-S12-C13 106°; C11-S12-C13-N14 -65°; S12-C13-N14-N15 -55°", "delta_e_kcal_per_mol": 0.48}
{"conformer": "3", "shape": "C1-C2-O4-C5 175°; C2-O4-C5-C6 105°; C10-C11-S12-C13 -34°; C11-S12-C13-N14 -56°; S12-C13-N14-N15 -52°; hydrogen bond N15-H···O3 2.30 Å", "delta_e_kcal_per_mol": 0.58}
{"conformer": "4", "shape": "C1-C2-O4-C5 -171°; C2-O4-C5-C6 -101°; C10-C11-S12-C13 -108°; C11-S12-C13-N14 68°; S12-C13-N14-N15 62°", "delta_e_kcal_per_mol": 1.39}
{"conformer": "5", "shape": "C1-C2-O4-C5 -174°; C2-O4-C5-C6 -101°; C10-C11-S12-C13 43°; C11-S12-C13-N14 117°; S12-C13-N14-N15 -60°; hydrogen bond N15-H···O3 2.23 Å", "delta_e_kcal_per_mol": 1.41}

Oc1cnncc1C#Cc1cnno1

{"conformer": "1", "shape": "H15-O1-C2-C3 180°", "delta_e_kcal_per_mol": 0.00}
{"conformer": "2", "shape": "H15-O1-C2-C3 -1°", "delta_e_kcal_per_mol": 2.09}

O=C1OC[C@@H](c2ccncc2)[C@@H]1c1ccncc1

{"conformer": "1", "shape": "C4-C5-C6-C7 -128°; C5-C12-C13-C14 89°", "delta_e_kcal_per_mol": 0.00}
{"conformer": "2", "shape": "C4-C5-C6-C7 113°; C5-C12-C13-C14 -178°", "delta_e_kcal_per_mol": 1.01}